## Calculated geometry (isolated molecules, Å, at the energy minimum)

### CCCC(C)C, C6H14

Rotational constants (GHz): 6.703, 1.733, 1.490

20
C6H14
C -0.0628 2.6115 1.0479
C -0.1864 1.0948 1.0738
C -0.0796 0.4858 -0.3177
C -0.3113 -1.0223 -0.3783
C 0.7286 -1.7940 0.4254
C -0.3154 -1.4975 -1.8259
H -0.8476 3.0549 0.4345
H 0.8959 2.9145 0.6260
H -0.1372 3.0370 2.0478
H -1.1456 0.8112 1.5153
H 0.5871 0.6810 1.7225
H 0.9084 0.7085 -0.7365
H -0.8064 0.9782 -0.9712
H -1.2975 -1.2260 0.0525
H 1.7325 -1.5753 0.0545
H 0.6993 -1.5403 1.4839
H 0.5677 -2.8685 0.3365
H -0.5174 -2.5667 -1.8903
H -1.0692 -0.9731 -2.4133
H 0.6569 -1.3136 -2.2877

### O=C(Nc1nnnc2ccccc12)[C@]12CCCCC[C@H]1COCN2, C17H21N5O2

Rotational constants (GHz): 0.471, 0.154, 0.128

45
C17H21N5O2
O -0.0086 -0.6183 1.0680
C -0.2350 0.2199 0.2205
N -1.4956 0.6003 -0.1775
C -2.6885 0.3182 0.4864
N -3.4656 1.3685 0.6357
N -4.6692 1.2526 1.2521
N -5.0781 0.1291 1.7229
C -4.3244 -1.0020 1.5511
C -4.8609 -2.2194 2.0223
C -4.1737 -3.3838 1.7999
C -2.9461 -3.3697 1.0997
C -2.3996 -2.1928 0.6540
C -3.0825 -0.9804 0.8959
C 0.8775 0.9208 -0.5827
C 1.0265 0.1595 -1.9074
C 1.5772 -1.2597 -1.8212
C 3.0016 -1.3715 -1.2516
C 3.8458 -0.1167 -1.4638
C 3.4317 1.1082 -0.6068
C 2.1769 0.9293 0.2496
C 2.0747 2.0107 1.3210
O 1.7654 3.2803 0.7676
C 0.4971 3.2159 0.1586
N 0.4242 2.2748 -0.9356
H -1.4984 1.4771 -0.6883
H -5.8114 -2.1944 2.5345
H -4.5743 -4.3241 2.1506
H -2.4287 -4.3008 0.9186
H -1.4534 -2.1853 0.1390
H 1.6816 0.7577 -2.5464
H 0.0509 0.1462 -2.3970
H 1.5720 -1.6543 -2.8390
H 0.8986 -1.8905 -1.2439
H 2.9637 -1.6121 -0.1895
H 3.5020 -2.2152 -1.7286
H 4.8847 -0.3615 -1.2423
H 3.8239 0.1457 -2.5237
H 3.3158 1.9911 -1.2394
H 4.2486 1.3493 0.0753
H 2.2313 -0.0184 0.7823
H 3.0224 2.1206 1.8443
H 1.3036 1.7379 2.0522
H 0.2705 4.2106 -0.2139
H -0.2507 2.9307 0.9090
H 0.9761 2.6162 -1.7123